# Calculated conformers (isolated molecules, atoms numbered as in the SMILES, hydrogens last, ±0.4 kJ/mol)

## C#CC(=O)CC(=O)C(C)=O

conformer	shape	relative energy (kJ/mol)
1	C2-C3-C5-C6 -175°; C3-C5-C6-O7 -116°; C5-C6-C8-C9 -159°	0.00
2	C2-C3-C5-C6 72°; C3-C5-C6-O7 6°; C5-C6-C8-C9 -177°	6.49
3	C2-C3-C5-C6 33°; C3-C5-C6-O7 -125°; C5-C6-C8-C9 -179°	6.84

## CC#C[C@H]1CC[C@@H]1P(C)C

conformer	shape	relative energy (kJ/mol)
1	C6-C7-P8-C9 180°	0.00
2	C6-C7-P8-C9 -67°	1.77
3	C6-C7-P8-C9 -178°	4.69
4	C6-C7-P8-C9 56°	4.96
5	C6-C7-P8-C9 -62°	7.59

## ClCc1ccc(Oc2ccccc2)[nH]1

conformer	shape	relative energy (kJ/mol)
1	Cl1-C2-C3-C4 -121°; C5-C6-O7-C8 98°; C6-O7-C8-C9 -3°	0.00
2	Cl1-C2-C3-C4 122°; C5-C6-O7-C8 95°; C6-O7-C8-C9 -2°	0.86

## C=CC[C@H](CN)COc1ccccc1

conformer	shape	relative energy (kJ/mol)
1	C1-C2-C3-C4 -115°; C2-C3-C4-C5 -171°; C3-C4-C5-N6 180°; C4-C5-N6-H23 66°; C3-C4-C7-O8 65°	0.00
2	C1-C2-C3-C4 -118°; C2-C3-C4-C5 -167°; C3-C4-C5-N6 68°; C4-C5-N6-H23 -171°; C3-C4-C7-O8 -171°	0.97
3	C1-C2-C3-C4 -113°; C2-C3-C4-C5 -170°; C3-C4-C5-N6 -51°; C4-C5-N6-H23 -61°; C3-C4-C7-O8 61°	2.10
4	C1-C2-C3-C4 -114°; C2-C3-C4-C5 -174°; C3-C4-C5-N6 65°; C4-C5-N6-H23 53°; C3-C4-C7-O8 61°	2.46
5	C1-C2-C3-C4 106°; C2-C3-C4-C5 58°; C3-C4-C5-N6 55°; C4-C5-N6-H23 -176°; C3-C4-C7-O8 -60°	2.69

## c1ccc(C[C@H]2CCOC2)nc1

conformer	shape	relative energy (kJ/mol)
1	C3-C4-C5-C6 -117°; C4-C5-C6-C7 64°	0.00
2	C3-C4-C5-C6 -106°; C4-C5-C6-C7 67°	0.19
3	C3-C4-C5-C6 112°; C4-C5-C6-C7 -180°	0.46
4	C3-C4-C5-C6 -87°; C4-C5-C6-C7 176°	4.20

## CCSCCO

conformer	shape	relative energy (kJ/mol)
1	C1-C2-S3-C4 176°; C2-S3-C4-C5 73°; S3-C4-C5-O6 57°; C4-C5-O6-H16 -48°	0.00
2	C1-C2-S3-C4 -97°; C2-S3-C4-C5 65°; S3-C4-C5-O6 55°; C4-C5-O6-H16 -43°	2.39
3	C1-C2-S3-C4 177°; C2-S3-C4-C5 -100°; S3-C4-C5-O6 55°; C4-C5-O6-H16 -62°	4.17
4	C1-C2-S3-C4 179°; C2-S3-C4-C5 -151°; S3-C4-C5-O6 65°; C4-C5-O6-H16 -51°	5.08
5	C1-C2-S3-C4 -174°; C2-S3-C4-C5 -74°; S3-C4-C5-O6 178°; C4-C5-O6-H16 68°	9.05